Proton affinities (computed, gas phase, 298.15 K, ±1.8 kJ/mol):

**C=CC1OC1SC**

{"ion_formed": "C=CC1OC1[SH+]C", "atom": "S", "proton_affinity_kj_per_mol": 826}

**C=CCOC=CC1CC1**

{"ion_formed": "C=CC[OH+]C=CC1CC1", "atom": "O", "proton_affinity_kj_per_mol": 821}

**C=CCC(O)C#N**

{"ion_formed": "C=CCC(O)C#[NH+]", "atom": "N", "proton_affinity_kj_per_mol": 785}
{"ion_formed": "C=CCC([OH2+])C#N", "atom": "O", "proton_affinity_kj_per_mol": 739}

**CC(C)CC(N)CCO**

{"ion_formed": "CC(C)CC([NH3+])CCO", "atom": "N", "proton_affinity_kj_per_mol": 967}

**NC(=O)NCCl**

{"ion_formed": "NC(=[OH+])NCCl", "atom": "O", "proton_affinity_kj_per_mol": 869}